Computed bond lengths and angles of C[Si](C)(C)[C@H](C=O)/C=C\S(C)(=O)=O (isolated molecules, atoms numbered as in the SMILES, hydrogens last)

{"bond": "C1-Si2", "length_angstrom": 1.862}
{"bond": "Si2-C3", "length_angstrom": 1.866}
{"bond": "Si2-C4", "length_angstrom": 1.856}
{"bond": "Si2-C5", "length_angstrom": 1.934}
{"bond": "C5-C6", "length_angstrom": 1.493}
{"bond": "C6=O7", "length_angstrom": 1.211}
{"bond": "C5-C8", "length_angstrom": 1.481}
{"bond": "C8=C9", "length_angstrom": 1.339}
{"bond": "C9-S10", "length_angstrom": 1.750}
{"bond": "S10-C11", "length_angstrom": 1.766}
{"bond": "S10=O12", "length_angstrom": 1.434}
{"bond": "S10=O13", "length_angstrom": 1.437}
{"bond": "C1-H14", "length_angstrom": 1.091}
{"bond": "C1-H15", "length_angstrom": 1.091}
{"bond": "C1-H16", "length_angstrom": 1.091}
{"bond": "C3-H17", "length_angstrom": 1.090}
{"bond": "C3-H18", "length_angstrom": 1.091}
{"bond": "C3-H19", "length_angstrom": 1.091}
{"bond": "C4-H20", "length_angstrom": 1.091}
{"bond": "C4-H21", "length_angstrom": 1.089}
{"bond": "C4-H22", "length_angstrom": 1.092}
{"bond": "C5-H23", "length_angstrom": 1.089}
{"bond": "C6-H24", "length_angstrom": 1.104}
{"bond": "C8-H25", "length_angstrom": 1.085}
{"bond": "C9-H26", "length_angstrom": 1.082}
{"bond": "C11-H27", "length_angstrom": 1.086}
{"bond": "C11-H28", "length_angstrom": 1.088}
{"bond": "C11-H29", "length_angstrom": 1.086}

{"angle": "C1-Si2-C3", "value_degrees": 110.7}
{"angle": "C1-Si2-C4", "value_degrees": 111.6}
{"angle": "C1-Si2-C5", "value_degrees": 107.1}
{"angle": "C3-Si2-C4", "value_degrees": 110.9}
{"angle": "C3-Si2-C5", "value_degrees": 107.3}
{"angle": "C4-Si2-C5", "value_degrees": 108.9}
{"angle": "Si2-C5-C6", "value_degrees": 106.6}
{"angle": "Si2-C5-C8", "value_degrees": 108.9}
{"angle": "C6-C5-C8", "value_degrees": 112.2}
{"angle": "C5-C6-O7", "value_degrees": 125.0}
{"angle": "C5-C8-C9", "value_degrees": 129.7}
{"angle": "C8-C9-S10", "value_degrees": 126.8}
{"angle": "C9-S10-C11", "value_degrees": 102.6}
{"angle": "C9-S10-O12", "value_degrees": 107.7}